# Proton affinities (computed, isolated molecules, 298.15 K, ±2 kJ/mol)

## CSCOc1cccc(C)c1

{"ion_formed": "C[SH+]COc1cccc(C)c1", "atom": "S", "proton_affinity_kj_per_mol": 846}
{"ion_formed": "CSC[OH+]c1cccc(C)c1", "atom": "O", "proton_affinity_kj_per_mol": 815}

## CSCOc1cccc(C2CC2)c1

{"ion_formed": "C[SH+]COc1cccc(C2CC2)c1", "atom": "S", "proton_affinity_kj_per_mol": 843}
{"ion_formed": "CSC[OH+]c1cccc(C2CC2)c1", "atom": "O", "proton_affinity_kj_per_mol": 819}

## CSCOc1cccc(CN)c1

{"ion_formed": "CSCOc1cccc(C[NH3+])c1", "atom": "N", "proton_affinity_kj_per_mol": 937}
{"ion_formed": "C[SH+]COc1cccc(CN)c1", "atom": "S", "proton_affinity_kj_per_mol": 841}
{"ion_formed": "CSC[OH+]c1cccc(CN)c1", "atom": "O", "proton_affinity_kj_per_mol": 825}